Bond dissociation enthalpies, computed (isolated molecules, 298.15 K, machine-learned potential, ±0.4 kcal/mol):

C=CCC(O)Br:

bond	radicals formed	bond dissociation enthalpy (kcal/mol)
C-H	[CH]=CCC(O)Br + hydrogen atom, [H]	111.2
C-H	C=[C]CC(O)Br + hydrogen atom, [H]	109.0
O-H	C=CCC([O])Br + hydrogen atom, [H]	106.8
C-C	vinyl radical, [CH]=C + [CH2]C(O)Br	99.8
C-O	C=CC[CH]Br + hydroxyl radical, [OH]	98.0
C-H	C=CC[C](O)Br + hydrogen atom, [H]	96.9
C-H	C=C[CH]C(O)Br + hydrogen atom, [H]	87.0
C-C	allyl radical, [CH2]C=C + O[CH]Br	75.1
C-Br	C=CC[CH]O + bromine atom, [Br]	69.6

C=CCC(O)CB(O)O:

bond	radicals formed	bond dissociation enthalpy (kcal/mol)
B-O	C=CCC(O)C[B]O + hydroxyl radical, [OH]	151.1
O-H	C=CCC(O)CB([O])O + hydrogen atom, [H]	115.1
C-H	[CH]=CCC(O)CB(O)O + hydrogen atom, [H]	109.8
O-H	C=CCC([O])CB(O)O + hydrogen atom, [H]	106.7
C-B	[CH2]C(O)CC=C + O[B]O	106.3
C-H	C=[C]CC(O)CB(O)O + hydrogen atom, [H]	106.3
C-C	vinyl radical, [CH]=C + [CH2]C(O)CB(O)O	100.8
C-O	C=CC[CH]CB(O)O + hydroxyl radical, [OH]	97.0
C-H	C=CCC(O)[CH]B(O)O + hydrogen atom, [H]	94.0
C-H	C=CC[C](O)CB(O)O + hydrogen atom, [H]	93.6
C-H	C=C[CH]C(O)CB(O)O + hydrogen atom, [H]	85.2
C-C	C=CC[CH]O + [CH2]B(O)O	84.1
C-C	allyl radical, [CH2]C=C + O[CH]CB(O)O	72.4